## Computed vibrations (gas phase, harmonic)

### C[Si](C)(C)c1ccc(CC(=O)O)o1, C9H14O3Si

Harmonic vibrations (cm^-1): 20, 32, 37, 81, 86, 100, 147, 163, 169, 182, 190, 198, 245, 258, 322, 359, 362, 431, 518, 609, 639, 643, 655, 662, 680, 707, 709, 771, 775, 787, 809, 863, 866, 868, 870, 888, 924, 964, 995, 1032, 1154, 1157, 1195, 1221, 1263, 1288, 1289, 1296, 1317, 1382, 1408, 1450, 1456, 1460, 1462, 1469, 1470, 1478, 1541, 1649, 1831, 3028, 3029, 3029, 3066, 3111, 3112, 3113, 3115, 3115, 3117, 3118, 3247, 3262, 3773
Zero-point energy: 134.5 kcal/mol
Entropy at 298.15 K (vibrations below 60 cm^-1 counted as 60): 529.2 J/(mol K)
Rotational constants (GHz): 1.342, 0.349, 0.322

### C[Si](C)(C)c1ccc(CO)o1, C8H14O2Si

Harmonic vibrations (cm^-1): 24, 53, 83, 91, 133, 148, 162, 169, 182, 196, 198, 240, 281, 295, 366, 402, 438, 633, 642, 652, 680, 707, 708, 753, 772, 775, 812, 865, 866, 870, 871, 935, 967, 993, 1032, 1055, 1152, 1191, 1221, 1263, 1288, 1289, 1296, 1362, 1379, 1419, 1457, 1460, 1462, 1469, 1470, 1478, 1503, 1539, 1643, 3027, 3029, 3029, 3030, 3111, 3112, 3113, 3116, 3118, 3118, 3129, 3247, 3264, 3836
Zero-point energy: 128.2 kcal/mol
Entropy at 298.15 K (vibrations below 60 cm^-1 counted as 60): 494.0 J/(mol K)
Rotational constants (GHz): 1.706, 0.529, 0.473

### C[Si](C)(C)c1ccc([SiH3])o1, C7H14OSi2

Harmonic vibrations (cm^-1): 25, 74, 75, 103, 143, 146, 158, 161, 168, 195, 198, 204, 288, 309, 386, 484, 590, 641, 645, 660, 680, 707, 708, 720, 771, 776, 814, 865, 866, 870, 879, 929, 948, 952, 961, 974, 1030, 1139, 1168, 1207, 1288, 1288, 1296, 1330, 1456, 1461, 1461, 1469, 1470, 1478, 1500, 1582, 2260, 2260, 2269, 3029, 3030, 3031, 3112, 3113, 3114, 3117, 3119, 3119, 3245, 3259
Zero-point energy: 116.9 kcal/mol
Entropy at 298.15 K (vibrations below 60 cm^-1 counted as 60): 491.0 J/(mol K)
Rotational constants (GHz): 1.896, 0.504, 0.457

### Cc1ccc(-c2ccc(-c3cccs3)o2)cc1, C15H12OS

Harmonic vibrations (cm^-1): 15, 21, 27, 59, 69, 106, 151, 190, 227, 287, 325, 345, 379, 405, 408, 492, 502, 507, 575, 617, 648, 655, 655, 684, 703, 722, 763, 792, 809, 832, 840, 847, 857, 864, 909, 915, 942, 964, 984, 1008, 1033, 1038, 1047, 1064, 1072, 1087, 1102, 1135, 1204, 1232, 1246, 1260, 1301, 1309, 1319, 1342, 1371, 1400, 1417, 1445, 1469, 1496, 1501, 1530, 1547, 1600, 1621, 1649, 1667, 3037, 3104, 3128, 3172, 3174, 3193, 3207, 3219, 3233, 3252, 3258, 3267
Zero-point energy: 141.3 kcal/mol
Entropy at 298.15 K (vibrations below 60 cm^-1 counted as 60): 513.9 J/(mol K)
Rotational constants (GHz): 1.435, 0.173, 0.155